Bond strengths, calculated (isolated molecules, 298.15 K, from a machine-learned potential, ±0.6 kcal/mol):

Oc1cccc(C=CCC2CC2)c1

bond	radicals formed	bond dissociation enthalpy (kcal/mol)
C-H	Oc1cccc(C=C[CH]C2CC2)c1 + hydrogen atom ([H])	79.3
C-C	[CH2]C=Cc1cccc(O)c1 + [CH]1CC1	79.5
O-H	[O]c1cccc(C=CCC2CC2)c1 + hydrogen atom ([H])	87.3
C-C	[CH]=Cc1cccc(O)c1 + [CH2]C1CC1	98.1
C-H	Oc1cccc([C]=CCC2CC2)c1 + hydrogen atom ([H])	104.2
C-H	Oc1cccc(C=CC[C]2CC2)c1 + hydrogen atom ([H])	106.7
C-H	Oc1cccc(C=[C]CC2CC2)c1 + hydrogen atom ([H])	107.7
C-H	Oc1cccc(C=CCC2[CH]C2)c1 + hydrogen atom ([H])	108.8
C-O	hydroxyl radical ([OH]) + [c]1cccc(C=CCC2CC2)c1	111.3
C-H	Oc1c[c]cc(C=CCC2CC2)c1 + hydrogen atom ([H])	112.6
C-H	Oc1[c]c(C=CCC2CC2)ccc1 + hydrogen atom ([H])	112.7
C-H	Oc1cc[c]c(C=CCC2CC2)c1 + hydrogen atom ([H])	113.1
C-H	Oc1[c]ccc(C=CCC2CC2)c1 + hydrogen atom ([H])	113.6
C-C	Oc1c[c]ccc1 + [CH]=CCC1CC1	116.8

Oc1cccc(C=CCCc2ccccc2)c1

bond	radicals formed	bond dissociation enthalpy (kcal/mol)
C-C	[CH2]C=Cc1cccc(O)c1 + benzyl radical ([CH2]c1ccccc1)	59.8
C-H	Oc1cccc(C=C[CH]Cc2ccccc2)c1 + hydrogen atom ([H])	83.1
O-H	[O]c1cccc(C=CCCc2ccccc2)c1 + hydrogen atom ([H])	88.6
C-H	Oc1cccc(C=CC[CH]c2ccccc2)c1 + hydrogen atom ([H])	89.7
C-H	Oc1cccc([C]=CCCc2ccccc2)c1 + hydrogen atom ([H])	102.3
C-C	[CH]=Cc1cccc(O)c1 + [CH2]Cc1ccccc1	102.7
C-C	[CH2]CC=Cc1cccc(O)c1 + phenyl radical ([c]1ccccc1)	104.4
C-H	Oc1cccc(C=[C]CCc2ccccc2)c1 + hydrogen atom ([H])	107.4
C-O	hydroxyl radical ([OH]) + [c]1cccc(C=CCCc2ccccc2)c1	112.4
C-H	Oc1[c]c(C=CCCc2ccccc2)ccc1 + hydrogen atom ([H])	112.4
C-H	Oc1c[c]cc(C=CCCc2ccccc2)c1 + hydrogen atom ([H])	112.4
C-H	Oc1cccc(C=CCCc2c[c]ccc2)c1 + hydrogen atom ([H])	112.5
C-H	Oc1cccc(C=CCCc2[c]cccc2)c1 + hydrogen atom ([H])	112.8
C-H	Oc1cccc(C=CCCc2cc[c]cc2)c1 + hydrogen atom ([H])	113.1
C-H	Oc1cc[c]c(C=CCCc2ccccc2)c1 + hydrogen atom ([H])	113.8
C-H	Oc1[c]ccc(C=CCCc2ccccc2)c1 + hydrogen atom ([H])	114.8
C-C	Oc1c[c]ccc1 + [CH]=CCCc1ccccc1	118.1

SCC=Cc1cccc(-c2ccccc2)c1

bond	radicals formed	bond dissociation enthalpy (kcal/mol)
C-S	sulfanyl radical ([SH]) + [CH2]C=Cc1cccc(-c2ccccc2)c1	56.2
C-H	S[CH]C=Cc1cccc(-c2ccccc2)c1 + hydrogen atom ([H])	78.9
S-H	[S]CC=Cc1cccc(-c2ccccc2)c1 + hydrogen atom ([H])	87.7
C-C	[CH2]S + [CH]=Cc1cccc(-c2ccccc2)c1	96.4
C-H	SCC=[C]c1cccc(-c2ccccc2)c1 + hydrogen atom ([H])	104.5
C-H	SC[C]=Cc1cccc(-c2ccccc2)c1 + hydrogen atom ([H])	109.6
C-H	SCC=Cc1[c]c(-c2ccccc2)ccc1 + hydrogen atom ([H])	112.0
C-H	SCC=Cc1[c]ccc(-c2ccccc2)c1 + hydrogen atom ([H])	112.5
C-H	SCC=Cc1cccc(-c2[c]cccc2)c1 + hydrogen atom ([H])	112.5
C-H	SCC=Cc1cccc(-c2c[c]ccc2)c1 + hydrogen atom ([H])	112.6
C-H	SCC=Cc1c[c]cc(-c2ccccc2)c1 + hydrogen atom ([H])	112.6
C-H	SCC=Cc1cccc(-c2cc[c]cc2)c1 + hydrogen atom ([H])	113.0
C-H	SCC=Cc1cc[c]c(-c2ccccc2)c1 + hydrogen atom ([H])	113.0
C-C	[CH]=CCS + [c]1cccc(-c2ccccc2)c1	117.2
C-C	SCC=Cc1c[c]ccc1 + phenyl radical ([c]1ccccc1)	118.0

SCC=Cc1cccc(Cc2ccccc2)c1

bond	radicals formed	bond dissociation enthalpy (kcal/mol)
C-S	sulfanyl radical ([SH]) + [CH2]C=Cc1cccc(Cc2ccccc2)c1	56.1
C-H	S[CH]C=Cc1cccc(Cc2ccccc2)c1 + hydrogen atom ([H])	78.8
C-H	SCC=Cc1cccc([CH]c2ccccc2)c1 + hydrogen atom ([H])	83.1
S-H	[S]CC=Cc1cccc(Cc2ccccc2)c1 + hydrogen atom ([H])	87.9
C-C	SCC=Cc1c[c]ccc1 + benzyl radical ([CH2]c1ccccc1)	90.8
C-C	[CH2]c1cccc(C=CCS)c1 + phenyl radical ([c]1ccccc1)	90.9
C-C	[CH2]S + [CH]=Cc1cccc(Cc2ccccc2)c1	95.6
C-H	SCC=[C]c1cccc(Cc2ccccc2)c1 + hydrogen atom ([H])	104.2
C-H	SC[C]=Cc1cccc(Cc2ccccc2)c1 + hydrogen atom ([H])	109.5
C-H	SCC=Cc1[c]c(Cc2ccccc2)ccc1 + hydrogen atom ([H])	111.4
C-H	SCC=Cc1cccc(Cc2c[c]ccc2)c1 + hydrogen atom ([H])	112.5
C-H	SCC=Cc1c[c]cc(Cc2ccccc2)c1 + hydrogen atom ([H])	112.5
C-H	SCC=Cc1cccc(Cc2[c]cccc2)c1 + hydrogen atom ([H])	112.6
C-H	SCC=Cc1cccc(Cc2cc[c]cc2)c1 + hydrogen atom ([H])	112.9
C-H	SCC=Cc1cc[c]c(Cc2ccccc2)c1 + hydrogen atom ([H])	113.0
C-H	SCC=Cc1[c]ccc(Cc2ccccc2)c1 + hydrogen atom ([H])	113.1
C-C	[CH]=CCS + [c]1cccc(Cc2ccccc2)c1	117.2

Sc1cccc(C=CCC2CC2)c1

bond	radicals formed	bond dissociation enthalpy (kcal/mol)
C-H	Sc1cccc(C=C[CH]C2CC2)c1 + hydrogen atom ([H])	79.3
C-C	[CH2]C=Cc1cccc(S)c1 + [CH]1CC1	79.6
S-H	[S]c1cccc(C=CCC2CC2)c1 + hydrogen atom ([H])	80.2
C-S	sulfanyl radical ([SH]) + [c]1cccc(C=CCC2CC2)c1	87.6
C-C	[CH]=Cc1cccc(S)c1 + [CH2]C1CC1	98.2
C-H	Sc1cccc([C]=CCC2CC2)c1 + hydrogen atom ([H])	104.1
C-H	Sc1cccc(C=CC[C]2CC2)c1 + hydrogen atom ([H])	106.8
C-H	Sc1cccc(C=[C]CC2CC2)c1 + hydrogen atom ([H])	108.2
C-H	Sc1cccc(C=CCC2[CH]C2)c1 + hydrogen atom ([H])	108.8
C-H	Sc1[c]c(C=CCC2CC2)ccc1 + hydrogen atom ([H])	112.1
C-H	Sc1c[c]cc(C=CCC2CC2)c1 + hydrogen atom ([H])	112.4
C-H	Sc1cc[c]c(C=CCC2CC2)c1 + hydrogen atom ([H])	112.7
C-H	Sc1[c]ccc(C=CCC2CC2)c1 + hydrogen atom ([H])	113.2
C-C	Sc1c[c]ccc1 + [CH]=CCC1CC1	116.7

BrC=Cc1cccc(C2CC2)c1

bond	radicals formed	bond dissociation enthalpy (kcal/mol)
C-Br	bromine atom ([Br]) + [CH]=Cc1cccc(C2CC2)c1	80.0
C-H	BrC=Cc1cccc([C]2CC2)c1 + hydrogen atom ([H])	97.6
C-H	BrC=[C]c1cccc(C2CC2)c1 + hydrogen atom ([H])	101.5
C-H	BrC=Cc1cccc(C2[CH]C2)c1 + hydrogen atom ([H])	108.2
C-H	Br[C]=Cc1cccc(C2CC2)c1 + hydrogen atom ([H])	108.3
C-H	BrC=Cc1[c]c(C2CC2)ccc1 + hydrogen atom ([H])	110.5
C-H	BrC=Cc1[c]ccc(C2CC2)c1 + hydrogen atom ([H])	112.4
C-H	BrC=Cc1cc[c]c(C2CC2)c1 + hydrogen atom ([H])	112.5
C-H	BrC=Cc1c[c]cc(C2CC2)c1 + hydrogen atom ([H])	112.6
C-C	BrC=Cc1c[c]ccc1 + [CH]1CC1	112.8
C-C	[CH]=CBr + [c]1cccc(C2CC2)c1	115.1

Brc1cccc(C=Cc2ccccc2)c1

bond	radicals formed	bond dissociation enthalpy (kcal/mol)
C-Br	bromine atom ([Br]) + [c]1cccc(C=Cc2ccccc2)c1	82.0
C-H	Brc1cccc(C=[C]c2ccccc2)c1 + hydrogen atom ([H])	103.7
C-H	Brc1cccc([C]=Cc2ccccc2)c1 + hydrogen atom ([H])	104.0
C-H	Brc1cccc(C=Cc2[c]cccc2)c1 + hydrogen atom ([H])	111.8
C-H	Brc1cccc(C=Cc2c[c]ccc2)c1 + hydrogen atom ([H])	112.5
C-H	Brc1cc[c]c(C=Cc2ccccc2)c1 + hydrogen atom ([H])	112.6
C-H	Brc1c[c]cc(C=Cc2ccccc2)c1 + hydrogen atom ([H])	112.7
C-H	Brc1cccc(C=Cc2cc[c]cc2)c1 + hydrogen atom ([H])	113.0
C-H	Brc1[c]c(C=Cc2ccccc2)ccc1 + hydrogen atom ([H])	113.1
C-H	Brc1[c]ccc(C=Cc2ccccc2)c1 + hydrogen atom ([H])	114.4
C-C	[CH]=Cc1cccc(Br)c1 + phenyl radical ([c]1ccccc1)	117.1
C-C	Brc1c[c]ccc1 + [CH]=Cc1ccccc1	117.2

Brc1cccc(C=Cc2ccco2)c1

bond	radicals formed	bond dissociation enthalpy (kcal/mol)
C-Br	bromine atom ([Br]) + [c]1cccc(C=Cc2ccco2)c1	82.1
C-H	Brc1cccc(C=[C]c2ccco2)c1 + hydrogen atom ([H])	105.1
C-H	Brc1cccc([C]=Cc2ccco2)c1 + hydrogen atom ([H])	106.5
C-H	Brc1cc[c]c(C=Cc2ccco2)c1 + hydrogen atom ([H])	112.7
C-H	Brc1c[c]cc(C=Cc2ccco2)c1 + hydrogen atom ([H])	112.8
C-H	Brc1[c]c(C=Cc2ccco2)ccc1 + hydrogen atom ([H])	113.2
C-H	Brc1[c]ccc(C=Cc2ccco2)c1 + hydrogen atom ([H])	114.4
C-C	Brc1c[c]ccc1 + [CH]=Cc1ccco1	119.4
C-H	Brc1cccc(C=Cc2cc[c]o2)c1 + hydrogen atom ([H])	119.8
C-H	Brc1cccc(C=Cc2c[c]co2)c1 + hydrogen atom ([H])	120.0
C-H	Brc1cccc(C=Cc2[c]cco2)c1 + hydrogen atom ([H])	120.1
C-C	[CH]=Cc1cccc(Br)c1 + [c]1ccco1	127.8